**Effects of one substituent, calculated (isolated molecules, 298.15 K, machine-learned potential, ±2 kJ/mol)**

Bond dissociation enthalpy:

| substituent | molecule | product | bond dissociation enthalpy (kJ/mol) |
| --- | --- | --- | --- |
| methoxy | CON1CCC(C(C)=O)CC1 | CON1C[CH]C(C(C)=O)CC1 + [H] | 419 |
| hydroxy | CC(=O)C1CCN(O)CC1 | CC(=O)C1[CH]CN(O)CC1 + [H] | 421 |
| benzyl | CC(=O)C1CCN(Cc2ccccc2)CC1 | CC(=O)C1[CH]CN(Cc2ccccc2)CC1 + [H] | 421 |
| acetyl | CC(=O)C1CCN(C(C)=O)CC1 | CC(=O)C1[CH]CN(C(C)=O)CC1 + [H] | 420 |
| dimethylamino | CC(=O)C1CCN(N(C)C)CC1 | CC(=O)C1[CH]CN(N(C)C)CC1 + [H] | 423 |
| vinyl | C=CN1CCC(C(C)=O)CC1 | C=CN1C[CH]C(C(C)=O)CC1 + [H] | 422 |
| carboxy | CC(=O)C1CCN(C(=O)O)CC1 | CC(=O)C1[CH]CN(C(=O)O)CC1 + [H] | 420 |
| amino | CC(=O)C1CCN(N)CC1 | CC(=O)C1[CH]CN(N)CC1 + [H] | 421 |
| acetamido | CC(=O)NN1CCC(C(C)=O)CC1 | CC(=O)NN1C[CH]C(C(C)=O)CC1 + [H] | 423 |
| hydroxymethyl | CC(=O)C1CCN(CO)CC1 | CC(=O)C1[CH]CN(CO)CC1 + [H] | 422 |
| isopropyl | CC(=O)C1CCN(C(C)C)CC1 | CC(=O)C1[CH]CN(C(C)C)CC1 + [H] | 421 |
| cyclopropyl | CC(=O)C1CCN(C2CC2)CC1 | CC(=O)C1[CH]CN(C2CC2)CC1 + [H] | 422 |

| substituent | molecule | product | bond dissociation enthalpy (kJ/mol) |
| --- | --- | --- | --- |
| nitro | C=CN1CC([N+](=O)[O-])CC1=O | C=CN1[CH]C([N+](=O)[O-])CC1=O + [H] | 384 |
| hydroxy | C=CN1CC(O)CC1=O | C=CN1[CH]C(O)CC1=O + [H] | 392 |
| acetoxy | C=CN1CC(OC(C)=O)CC1=O | C=CN1[CH]C(OC(C)=O)CC1=O + [H] | 390 |
| ethynyl | C#CC1CC(=O)N(C=C)C1 | C#CC1[CH]N(C=C)C(=O)C1 + [H] | 397 |
| dimethylamino | C=CN1CC(N(C)C)CC1=O | C=CN1[CH]C(N(C)C)CC1=O + [H] | 394 |
| methyl | C=CN1CC(C)CC1=O | C=CN1[CH]C(C)CC1=O + [H] | 393 |
| aminomethyl | C=CN1CC(CN)CC1=O | C=CN1[CH]C(CN)CC1=O + [H] | 392 |
| cyclopropyl | C=CN1CC(C2CC2)CC1=O | C=CN1[CH]C(C2CC2)CC1=O + [H] | 393 |
| methylthio | C=CN1CC(SC)CC1=O | C=CN1[CH]C(SC)CC1=O + [H] | 385 |
| acetamido | C=CN1CC(NC(C)=O)CC1=O | C=CN1[CH]C(NC(C)=O)CC1=O + [H] | 395 |
| formyl | C=CN1CC(C=O)CC1=O | C=CN1[CH]C(C=O)CC1=O + [H] | 390 |
| hydroxymethyl | C=CN1CC(CO)CC1=O | C=CN1[CH]C(CO)CC1=O + [H] | 394 |

Proton affinity:

| substituent | molecule | product | proton affinity (kJ/mol) |
| --- | --- | --- | --- |
| ethynyl | C#Cc1ccnc(O)n1 | C#Cc1ccnc(O)[nH+]1 | 903 |
| methylsulfonyl | CS(=O)(=O)c1ccnc(O)n1 | CS(=O)(=O)c1ccnc(O)[nH+]1 | 872 |
| formyl | O=Cc1ccnc(O)n1 | O=Cc1ccnc(O)[nH+]1 | 883 |
| dimethylamino | CN(C)c1ccnc(O)n1 | CN(C)c1ccnc(O)[nH+]1 | 945 |
| chloro | Oc1nccc(Cl)n1 | Oc1nccc(Cl)[nH+]1 | 873 |
| methylthio | CSc1ccnc(O)n1 | CSc1ccnc(O)[nH+]1 | 909 |
| methoxy | COc1ccnc(O)n1 | COc1ccnc(O)[nH+]1 | 903 |
| fluoro | Oc1nccc(F)n1 | Oc1nccc(F)[nH+]1 | 852 |
| nitro | O=[N+]([O-])c1ccnc(O)n1 | O=[N+]([O-])c1ccnc(O)[nH+]1 | 843 |
| hydroxy | Oc1ccnc(O)n1 | Oc1ccnc(O)[nH+]1 | 881 |
| mercapto | Oc1nccc(S)n1 | Oc1nccc(S)[nH+]1 | 891 |
| cyclopropyl | Oc1nccc(C2CC2)n1 | Oc1nccc(C2CC2)[nH+]1 | 922 |